**Enthalpies of isomers, computed (gas phase, 298.15 K, ±0.011 eV)**

**C7H15NO**

isomer: relative enthalpy (eV)
- C[C@@H]1[C@@H](CO)[C@H]1[C@@H](C)N: 0.000
- C[C@@H]1[C@H](CO)[C@@H]1[C@H](C)N: 0.113
- C[C@@H]1[C@@H](CO)[C@@H]1[C@H](C)N: 0.133
- C[C@@H]1[C@@H](CO)[C@H]1[C@H](C)N: 0.200

**C13H16F2N8O**

- CNc1cc(/C(CCC(F)F)=N/c2ncc(O)nn2)nc(CN)n1: 0.000
- CNc1cc(/C(CCC(F)F)=N\c2ncc(O)nn2)nc(CN)n1: 0.076